Calculated positions (pm), relaxed positions (pm), forces (nN, ±0.014) and work on the way back, half of force times distance (zJ), a distorted molecule. Atoms in the order of the SMILES, hydrogens last

**C=CCCBc1ccc(F)cc1**

24
positions, relaxed positions, forces, work
C -52.1 43.4 348.8 -51.3 40.0 349.4 -0.108 -2.535 0.270 4
C -134.1 81.2 250.8 -133.8 81.0 253.2 2.075 2.546 2.158 3
C -225.5 -5.0 182.3 -229.3 -7.5 179.3 -3.343 -1.801 -2.662 13
C -187.8 -16.9 32.8 -190.8 -17.7 30.7 -1.393 0.004 -0.534 3
B -54.6 -86.9 4.9 -51.1 -85.4 9.3 0.958 -1.262 2.227 6
C 48.4 -43.6 -96.0 53.7 -42.2 -95.5 2.842 0.318 -2.337 7
C 34.5 67.8 -183.3 34.2 66.7 -182.3 -0.157 -0.342 0.304 0
C 132.7 104.8 -275.6 129.8 103.7 -275.6 -2.345 0.873 0.154 3
C 246.9 28.0 -280.9 247.2 30.4 -281.5 -0.266 0.742 -0.048 1
F 337.7 65.7 -369.1 340.4 65.7 -371.0 1.378 -0.010 -0.935 3
C 272.2 -79.1 -198.3 272.2 -77.5 -198.6 -2.347 0.291 1.051 0
C 172.0 -115.0 -106.6 174.7 -112.7 -106.4 -0.296 1.476 -0.827 1
H -51.8 -64.2 380.2 -50.9 -63.0 382.7 0.079 1.801 -0.307 1
H 17.4 109.4 397.3 17.5 108.0 397.6 0.106 0.278 0.073 0
H -130.1 186.6 222.4 -130.8 185.0 222.1 -0.213 -0.326 -0.243 0
H -330.3 31.2 187.9 -330.7 32.1 188.9 0.874 0.115 0.103 0
H -229.5 -104.9 225.2 -228.5 -106.9 224.4 0.452 -0.128 0.258 0
H -198.3 78.4 -18.6 -199.7 80.5 -16.5 0.145 0.476 0.230 1
H -259.9 -80.3 -22.3 -263.8 -82.2 -20.1 -0.174 -0.079 0.562 1
H -23.0 -182.3 76.8 -24.4 -180.6 77.0 -0.490 0.713 -0.800 1
H -56.7 126.7 -177.5 -57.7 123.4 -176.7 0.259 -0.117 -0.098 0
H 113.8 191.4 -343.4 115.5 187.2 -342.7 0.813 -1.485 1.013 4
H 364.8 -129.3 -204.8 365.4 -131.3 -207.4 1.235 -0.825 -0.057 1
H 191.8 -195.4 -39.3 192.0 -196.9 -40.6 -0.085 -0.722 0.441 0

Sum of the work: 53 zJ. Energy above the relaxed shape: 52 zJ